**Loss of hydrogen from the alcohol by substituent, computed (isolated molecules, 298.15 K, ±0.6 kcal/mol)**

substituent,molecule,product,reaction enthalpy (kcal/mol)
tert-butyl,CC(C)(C)CC(O)CC#N,CC(C)(C)CC(=O)CC#N + [H][H],15.9
isopropyl,CC(C)CC(O)CC#N,CC(C)CC(=O)CC#N + [H][H],16.5
ethyl,CCCC(O)CC#N,CCCC(=O)CC#N + [H][H],16.8
phenyl,N#CCC(O)Cc1ccccc1,N#CCC(=O)Cc1ccccc1 + [H][H],17.6
vinyl,C=CCC(O)CC#N,C=CCC(=O)CC#N + [H][H],18.2
ethynyl,C#CCC(O)CC#N,C#CCC(=O)CC#N + [H][H],19.5
methoxycarbonyl,COC(=O)CC(O)CC#N,COC(=O)CC(=O)CC#N + [H][H],19.6
trifluoromethyl,N#CCC(O)CC(F)(F)F,N#CCC(=O)CC(F)(F)F + [H][H],20.3
carboxy,N#CCC(O)CC(=O)O,N#CCC(=O)CC(=O)O + [H][H],20.5
cyano,N#CCC(O)CC#N,N#CCC(=O)CC#N + [H][H],20.6
peroxycarboxy,N#CCC(O)CC(=O)OO,N#CCC(=O)CC(=O)OO + [H][H],21.0
sulfooxy,N#CCC(O)COS(=O)(=O)O,N#CCC(=O)COS(=O)(=O)O + [H][H],21.5